# Computed reaction enthalpies from bond strengths (gas phase, 298.15 K, bond dissociation enthalpies in kcal/mol, ±0.6 kcal/mol)

CC(=O)Nc1ccc(C(C)=O)o1 + O -> CC(=O)O + CC(=O)Nc1ccco1
Broken: C-C in CC(=O)Nc1ccc(C(C)=O)o1 108.1, O-H in O 118.6
Formed: C-O in CC(=O)O 109.3, C-H in CC(=O)Nc1ccco1 120.7
ΔH = 226.7 - 230.0 = -3.3 kcal/mol